## Calculated geometry and vibrations of NNc1c(NO)cc(C=O)c(C(N)=O)c1S(N)(=O)=O, C8H11N5O5S (gas phase, Å, at the energy minimum)

Frequencies (harmonic, cm-1): 41, 52, 71, 106, 118, 122, 138, 159, 170, 192, 199, 230, 243, 267, 268, 291, 308, 316, 332, 335, 356, 372, 415, 452, 460, 469, 491, 511, 536, 575, 576, 585, 640, 680, 701, 713, 740, 785, 802, 830, 833, 886, 910, 926, 934, 1009, 1030, 1076, 1103, 1124, 1136, 1138, 1194, 1209, 1256, 1301, 1319, 1344, 1366, 1390, 1401, 1438, 1441, 1484, 1513, 1565, 1579, 1616, 1632, 1642, 1684, 1740, 1745, 2994, 3236, 3421, 3458, 3481, 3523, 3576, 3582, 3590, 3714, 3820
Zero-point energy: 138.7 kcal/mol
Entropy at 298.15 K (vibrations below 60 cm^-1 counted as 60): 574.6 J/(mol K)
Rotational constants (GHz): 0.420, 0.352, 0.208

30
C8H11N5O5S
N 0.13 3.16 1.53
N 0.85 1.93 1.45
C 0.15 0.88 0.86
C -1.15 0.55 1.35
N -1.64 1.27 2.45
O -3.03 1.10 2.62
C -1.84 -0.51 0.81
C -1.28 -1.31 -0.19
C -2.11 -2.39 -0.76
O -3.19 -2.70 -0.31
C 0.01 -1.04 -0.65
C 0.58 -1.89 -1.76
N 0.90 -3.16 -1.43
O 0.66 -1.46 -2.91
C 0.71 0.06 -0.13
S 2.31 0.38 -0.83
N 1.89 1.05 -2.26
O 3.02 1.40 -0.12
O 2.94 -0.90 -0.98
H 0.55 3.70 2.27
H 0.23 3.68 0.67
H 1.77 2.04 1.07
H -1.46 2.26 2.34
H -3.10 0.69 3.49
H -2.83 -0.74 1.16
H -1.70 -2.90 -1.65
H 1.06 -3.37 -0.46
H 1.41 -3.68 -2.11
H 1.50 0.35 -2.89
H 2.68 1.55 -2.65